Reaction enthalpies from bond strengths, calculated (gas phase, 298.15 K, bond dissociation enthalpies in kcal/mol, from a machine-learned potential, ±0.4 kcal/mol):

OCO + S (hydrogen sulfide) -> OCS + O (water); broken C-O in OCO 98.7, S-H in S (hydrogen sulfide) 90.9; formed C-S in OCS 72.8, O-H in O (water) 118.6; ΔH 189.6 - 191.4 = -1.8 kcal/mol